# Electron affinities of radicals (calculated, isolated molecules, 298.15 K, ±0.5 kcal/mol)

radical,anion,electron affinity (kcal/mol)
[C]#CC1CCCC(C#N)N1,[C-]#CC1CCCC(C#N)N1,80.2
C#CC1CCC[C](C#N)N1,C#CC1CCC[C-](C#N)N1,24.7
C#CC1CCCC(C#N)[N]1,C#CC1CCCC(C#N)[N-]1,42.2